Conformers (computed, gas phase, atoms numbered as in the SMILES, hydrogens last, ±0.4 kJ/mol):

**CN(C)c1cccc(NCS)c1**

conformer,shape,ΔE (kJ/mol)
1,C1-N2-C4-C5 -17°; C7-C8-N9-C10 158°; C8-N9-C10-S11 -67°; N9-C10-S11-H25 59°,0.00
2,C1-N2-C4-C5 165°; C7-C8-N9-C10 -26°; C8-N9-C10-S11 -66°; N9-C10-S11-H25 61°,0.28
3,C1-N2-C4-C5 -19°; C7-C8-N9-C10 -26°; C8-N9-C10-S11 -67°; N9-C10-S11-H25 62°,0.41
4,C1-N2-C4-C5 17°; C7-C8-N9-C10 -165°; C8-N9-C10-S11 172°; N9-C10-S11-H25 64°,8.27
5,C1-N2-C4-C5 -18°; C7-C8-N9-C10 -19°; C8-N9-C10-S11 -171°; N9-C10-S11-H25 -66°,8.31

**N#Cc1ccc(COC(=O)OCC(=O)O)cc1**

conformer,shape,ΔE (kJ/mol)
1,C5-C6-C7-O8 -102°; C6-C7-O8-C9 81°; C7-O8-C9-O10 5°; O8-C9-O11-C12 175°; C9-O11-C12-C13 -73°,0.00
2,C5-C6-C7-O8 47°; C6-C7-O8-C9 -170°; C7-O8-C9-O10 -2°; O8-C9-O11-C12 -173°; C9-O11-C12-C13 74°,3.16
3,C5-C6-C7-O8 -53°; C6-C7-O8-C9 179°; C7-O8-C9-O10 1°; O8-C9-O11-C12 179°; C9-O11-C12-C13 -71°,7.83
4,C5-C6-C7-O8 103°; C6-C7-O8-C9 -82°; C7-O8-C9-O10 -3°; O8-C9-O11-C12 179°; C9-O11-C12-C13 178°,9.61
5,C5-C6-C7-O8 -105°; C6-C7-O8-C9 81°; C7-O8-C9-O10 2°; O8-C9-O11-C12 180°; C9-O11-C12-C13 169°,9.77

**CC(=O)CCOC(=N)CP(C)C**

conformer,shape,ΔE (kJ/mol)
1,C1-C2-C4-C5 -179°; C2-C4-C5-O6 -174°; C4-C5-O6-C7 -81°; C5-O6-C7-N8 3°; O6-C7-C9-P10 -92°,0.00
2,C1-C2-C4-C5 159°; C2-C4-C5-O6 -70°; C4-C5-O6-C7 -179°; C5-O6-C7-N8 1°; O6-C7-C9-P10 -89°,0.79
3,C1-C2-C4-C5 166°; C2-C4-C5-O6 -69°; C4-C5-O6-C7 -81°; C5-O6-C7-N8 0°; O6-C7-C9-P10 -112°,1.95
4,C1-C2-C4-C5 -176°; C2-C4-C5-O6 -173°; C4-C5-O6-C7 -79°; C5-O6-C7-N8 -1°; O6-C7-C9-P10 -82°,2.88
5,C1-C2-C4-C5 179°; C2-C4-C5-O6 174°; C4-C5-O6-C7 79°; C5-O6-C7-N8 0°; O6-C7-C9-P10 -147°,3.40